# Geometry and vibrations (calculated, isolated molecules, Å, at the energy minimum)

## C=C/C=C\C=C/C(=C)C, C9H12

Frequencies (harmonic, cm-1): 37, 63, 120, 122, 210, 291, 300, 301, 348, 375, 449, 538, 590, 661, 717, 764, 797, 813, 832, 908, 924, 926, 972, 984, 1005, 1023, 1030, 1069, 1069, 1182, 1258, 1294, 1329, 1351, 1394, 1407, 1437, 1450, 1496, 1501, 1514, 1593, 1646, 1664, 1672, 3038, 3106, 3127, 3143, 3147, 3148, 3154, 3170, 3186, 3236, 3238, 3244
Zero-point energy: 475 kJ/mol
Entropy at 298.15 K (vibrations below 60 cm^-1 counted as 60): 409.8 J/(mol K)
Rotational constants (GHz): 5.787, 0.601, 0.546

21
C=C/C=C\C=C/C(=C)C C9H12
C -0.6817 3.2574 2.8874
C -0.5303 2.0879 2.2503
C -0.1950 2.0045 0.8424
C -0.0215 0.8790 0.1112
C -0.1474 -0.4686 0.6238
C -0.0008 -1.6519 -0.0172
C 0.3274 -1.9704 -1.4047
C 0.4035 -3.2672 -1.7514
C 0.5806 -0.9065 -2.4337
H -0.5576 4.1962 2.3638
H -0.9306 3.3001 3.9369
H -0.6627 1.1701 2.8078
H -0.0735 2.9557 0.3364
H 0.2276 1.0116 -0.9289
H -0.3971 -0.5479 1.6742
H -0.1512 -2.5330 0.5971
H 0.2271 -4.0520 -1.0288
H 0.6439 -3.5628 -2.7627
H -0.2904 -0.2635 -2.5599
H 1.4222 -0.2748 -2.1497
H 0.8073 -1.3637 -3.3944

## C=C/C=C\C=C\C(C)=O, C8H10O

Frequencies (harmonic, cm-1): 46, 84, 113, 143, 148, 194, 217, 320, 359, 374, 518, 532, 565, 666, 677, 816, 837, 877, 926, 933, 972, 1009, 1009, 1026, 1047, 1084, 1190, 1253, 1283, 1289, 1311, 1350, 1397, 1405, 1478, 1481, 1489, 1610, 1665, 1676, 1728, 3047, 3118, 3150, 3154, 3166, 3172, 3174, 3176, 3190, 3248
Zero-point energy: 411 kJ/mol
Entropy at 298.15 K (vibrations below 60 cm^-1 counted as 60): 412.9 J/(mol K)
Rotational constants (GHz): 4.626, 0.597, 0.530

19
C=C/C=C\C=C\C(C)=O C8H10O
C -2.2509 2.9350 -0.9363
C -1.5173 1.8692 -0.5880
C -2.1111 0.6447 -0.0882
C -1.4519 -0.4747 0.2826
C -0.0186 -0.6596 0.2504
C 0.5780 -1.8038 0.6345
C 2.0349 -2.0322 0.6145
C 2.9462 -0.9296 0.1328
O 2.4835 -3.1020 0.9851
H -1.7916 3.8385 -1.3075
H -3.3296 2.9196 -0.8551
H -0.4407 1.9216 -0.6834
H -3.1922 0.6443 -0.0113
H -2.0328 -1.3173 0.6375
H 0.5953 0.1608 -0.0984
H -0.0093 -2.6429 0.9877
H 2.8332 -0.0414 0.7541
H 2.7029 -0.6513 -0.8923
H 3.9722 -1.2790 0.1813

## C=C/C=C/C=C/C(F)F, C7H8F2

Frequencies (harmonic, cm-1): 44, 84, 102, 121, 216, 234, 284, 296, 423, 478, 503, 565, 626, 658, 836, 896, 928, 957, 960, 999, 1037, 1077, 1080, 1155, 1169, 1206, 1246, 1307, 1320, 1326, 1330, 1372, 1420, 1463, 1635, 1684, 1708, 3101, 3144, 3145, 3151, 3157, 3163, 3182, 3248
Zero-point energy: 347 kJ/mol
Entropy at 298.15 K (vibrations below 60 cm^-1 counted as 60): 404.7 J/(mol K)
Rotational constants (GHz): 7.348, 0.442, 0.434

17
C=C/C=C/C=C/C(F)F C7H8F2
C -0.5043 -3.7270 -1.0896
C -0.7872 -2.6423 -0.3570
C -0.0912 -1.3801 -0.4943
C -0.3729 -0.2893 0.2428
C 0.3271 0.9676 0.0941
C 0.0607 2.0651 0.8132
C 0.8128 3.3271 0.6190
F -0.0340 4.3412 0.2853
F 1.4162 3.7051 1.7812
H -1.0469 -4.6507 -0.9583
H 0.2785 -3.7087 -1.8360
H -1.5765 -2.6870 0.3847
H 0.6976 -1.3270 -1.2382
H -1.1602 -0.3376 0.9875
H 1.1149 1.0047 -0.6521
H -0.7134 2.0805 1.5702
H 1.5788 3.2584 -0.1522

## C=C/C=C/C=C\C(F)F, C7H8F2

Frequencies (harmonic, cm-1): 25, 72, 91, 147, 205, 209, 308, 376, 409, 485, 530, 564, 662, 673, 786, 882, 928, 960, 964, 1004, 1018, 1033, 1084, 1131, 1156, 1206, 1254, 1288, 1320, 1333, 1371, 1385, 1442, 1478, 1630, 1681, 1699, 3127, 3144, 3150, 3157, 3161, 3174, 3195, 3247
Zero-point energy: 348 kJ/mol
Entropy at 298.15 K (vibrations below 60 cm^-1 counted as 60): 404.7 J/(mol K)
Rotational constants (GHz): 4.793, 0.518, 0.510

17
C=C/C=C/C=C\C(F)F C7H8F2
C 1.0339 -3.4626 0.9923
C 0.4474 -2.2588 1.0220
C 0.5967 -1.2732 -0.0280
C 0.0185 -0.0570 0.0003
C 0.1946 0.9072 -1.0668
C -0.3282 2.1408 -1.1390
C -1.2040 2.7584 -0.1121
F -2.4120 3.0726 -0.6605
F -0.6600 3.9338 0.3121
H 0.9021 -4.1727 1.7944
H 1.6590 -3.7577 0.1602
H -0.1738 -1.9849 1.8671
H 1.2160 -1.5448 -0.8771
H -0.5964 0.2017 0.8533
H 0.8195 0.5806 -1.8901
H -0.1243 2.7725 -1.9930
H -1.3889 2.1441 0.7648

## C=C/C=C/C=C\[C@@H]1CO1, C8H10O

Frequencies (harmonic, cm-1): 46, 82, 86, 155, 206, 217, 313, 322, 404, 490, 525, 647, 661, 782, 841, 851, 882, 921, 951, 960, 964, 998, 1033, 1053, 1096, 1157, 1159, 1175, 1209, 1260, 1277, 1293, 1319, 1335, 1374, 1441, 1479, 1527, 1628, 1679, 1690, 3108, 3142, 3149, 3151, 3158, 3160, 3171, 3179, 3204, 3246
Zero-point energy: 414 kJ/mol
Entropy at 298.15 K (vibrations below 60 cm^-1 counted as 60): 402.4 J/(mol K)
Rotational constants (GHz): 6.531, 0.522, 0.499

19
C=C/C=C/C=C\[C@@H]1CO1 C8H10O
C -4.0156 1.2939 -0.7238
C -2.8417 0.6538 -0.8070
C -1.6963 0.9715 0.0187
C -0.5112 0.3359 -0.0678
C 0.6230 0.6802 0.7631
C 1.8302 0.0889 0.7529
C 2.2354 -1.0328 -0.1069
C 3.2386 -1.9957 0.3585
O 3.5948 -0.9825 -0.5763
H -4.8482 1.0298 -1.3579
H -4.1621 2.0972 -0.0142
H -2.7191 -0.1485 -1.5260
H -1.8152 1.7705 0.7440
H -0.4053 -0.4627 -0.7923
H 0.4679 1.4981 1.4574
H 2.6014 0.4506 1.4220
H 1.5346 -1.3713 -0.8588
H 3.6589 -1.8725 1.3491
H 3.2297 -3.0043 -0.0347

## C=C/C=C\C=C/[C@@H]1CO1, C8H10O

Frequencies (harmonic, cm-1): 36, 61, 110, 123, 194, 250, 323, 354, 368, 520, 544, 670, 722, 783, 827, 842, 846, 922, 927, 953, 971, 1000, 1022, 1022, 1091, 1133, 1158, 1172, 1205, 1259, 1279, 1295, 1324, 1365, 1407, 1446, 1497, 1527, 1614, 1673, 1688, 3108, 3148, 3153, 3162, 3168, 3178, 3187, 3195, 3204, 3246
Zero-point energy: 414 kJ/mol
Entropy at 298.15 K (vibrations below 60 cm^-1 counted as 60): 402.0 J/(mol K)
Rotational constants (GHz): 8.275, 0.530, 0.515

19
C=C/C=C\C=C/[C@@H]1CO1 C8H10O
C -2.0564 2.0192 -3.0361
C -1.3302 1.2045 -2.2583
C -1.3048 1.3252 -0.8133
C -0.5981 0.5607 0.0472
C 0.2766 -0.5344 -0.3233
C 0.9870 -1.2936 0.5298
C 1.0080 -1.1671 1.9950
C 2.2121 -1.5248 2.7522
O 1.0987 -2.4112 2.7124
H -2.0654 1.9145 -4.1104
H -2.6586 2.8083 -2.6054
H -0.7409 0.4254 -2.7239
H -1.9217 2.1148 -0.3999
H -0.6931 0.7888 1.1002
H 0.3707 -0.7602 -1.3770
H 1.6059 -2.0911 0.1364
H 0.3296 -0.4592 2.4522
H 2.3935 -1.0552 3.7104
H 3.0872 -1.8647 2.2120